Vibrations, computed (isolated molecules, harmonic)

C(=C/[C@H]1CCS[C@H]2CC[C@H]3CCC[C@@]312)/c1ncnc2ccnnc12, C19H22N4S:

Harmonic vibrations (cm^-1): 11, 32, 42, 76, 95, 122, 138, 163, 173, 192, 203, 216, 236, 270, 280, 309, 327, 379, 384, 398, 426, 436, 456, 469, 488, 514, 527, 545, 554, 565, 594, 628, 648, 691, 698, 728, 774, 784, 788, 806, 834, 846, 859, 860, 873, 875, 882, 907, 924, 938, 940, 969, 978, 995, 1003, 1004, 1014, 1030, 1033, 1034, 1052, 1061, 1074, 1082, 1084, 1097, 1116, 1118, 1144, 1164, 1173, 1184, 1210, 1222, 1228, 1234, 1244, 1253, 1279, 1287, 1296, 1308, 1316, 1320, 1323, 1326, 1330, 1338, 1344, 1349, 1362, 1364, 1368, 1380, 1383, 1386, 1434, 1470, 1478, 1485, 1492, 1498, 1501, 1506, 1514, 1523, 1578, 1603, 1628, 1678, 2993, 3025, 3035, 3038, 3044, 3047, 3052, 3052, 3070, 3081, 3088, 3093, 3095, 3096, 3106, 3106, 3112, 3126, 3184, 3204, 3205, 3220
Zero-point energy: 241.9 kcal/mol
Entropy at 298.15 K (vibrations below 60 cm^-1 counted as 60): 589.5 J/(mol K)
Rotational constants (GHz): 0.480, 0.121, 0.119

C(=C/[C@H]1CCS[C@@H]2CC[C@H]3CCC[C@@]312)/c1ncnc2ccnnc12, C19H22N4S:

Harmonic vibrations (cm^-1): 10, 34, 38, 77, 80, 106, 137, 160, 172, 183, 190, 214, 230, 261, 276, 322, 335, 385, 391, 405, 418, 438, 460, 473, 491, 501, 530, 540, 555, 581, 592, 619, 641, 681, 701, 704, 734, 787, 810, 815, 842, 850, 858, 863, 872, 874, 890, 907, 924, 935, 950, 974, 980, 995, 1002, 1003, 1014, 1032, 1035, 1038, 1052, 1072, 1074, 1086, 1090, 1095, 1101, 1108, 1154, 1164, 1176, 1189, 1200, 1215, 1224, 1228, 1248, 1277, 1282, 1292, 1297, 1310, 1317, 1323, 1324, 1329, 1330, 1338, 1344, 1347, 1359, 1364, 1368, 1375, 1384, 1390, 1433, 1475, 1478, 1486, 1491, 1493, 1497, 1506, 1513, 1514, 1577, 1603, 1628, 1676, 3022, 3023, 3025, 3035, 3041, 3042, 3045, 3048, 3069, 3086, 3088, 3092, 3101, 3103, 3105, 3107, 3112, 3133, 3182, 3205, 3205, 3220
Zero-point energy: 241.9 kcal/mol
Entropy at 298.15 K (vibrations below 60 cm^-1 counted as 60): 592.8 J/(mol K)
Rotational constants (GHz): 0.470, 0.127, 0.124

C(=C/[C@H]1CCS[C@@H]2CC[C@@H]3CCC[C@@]312)/c1ncnc2ccnnc12, C19H22N4S:

Harmonic vibrations (cm^-1): 8, 13, 43, 69, 102, 133, 143, 169, 174, 180, 203, 217, 238, 255, 279, 298, 326, 381, 389, 394, 422, 449, 465, 470, 491, 507, 529, 531, 549, 572, 608, 624, 633, 690, 700, 720, 758, 763, 784, 800, 818, 853, 858, 862, 867, 874, 884, 901, 907, 941, 954, 963, 980, 989, 995, 1003, 1010, 1023, 1033, 1035, 1050, 1072, 1076, 1087, 1097, 1101, 1111, 1134, 1149, 1169, 1176, 1193, 1212, 1224, 1228, 1240, 1252, 1261, 1276, 1282, 1292, 1296, 1307, 1314, 1320, 1322, 1327, 1330, 1330, 1339, 1367, 1371, 1376, 1384, 1387, 1426, 1433, 1472, 1476, 1478, 1494, 1495, 1506, 1514, 1518, 1522, 1576, 1604, 1628, 1674, 2961, 3028, 3042, 3046, 3048, 3050, 3060, 3065, 3069, 3076, 3086, 3096, 3102, 3105, 3115, 3118, 3127, 3152, 3184, 3204, 3206, 3220
Zero-point energy: 242.0 kcal/mol
Entropy at 298.15 K (vibrations below 60 cm^-1 counted as 60): 589.2 J/(mol K)
Rotational constants (GHz): 0.453, 0.136, 0.122

C(=C/[C@H]1CCSCO1)/[C@H]1CCNC1, C10H17NOS:

Harmonic vibrations (cm^-1): 12, 25, 35, 70, 119, 153, 239, 249, 288, 302, 331, 391, 426, 449, 546, 555, 566, 642, 679, 690, 738, 760, 803, 844, 850, 856, 889, 948, 953, 971, 1000, 1005, 1018, 1032, 1039, 1066, 1074, 1080, 1113, 1122, 1147, 1174, 1210, 1233, 1240, 1272, 1286, 1291, 1296, 1310, 1314, 1318, 1338, 1343, 1349, 1368, 1384, 1391, 1450, 1468, 1468, 1473, 1482, 1498, 1499, 1518, 1716, 2981, 3000, 3030, 3033, 3036, 3050, 3055, 3062, 3092, 3102, 3110, 3112, 3122, 3129, 3134, 3170, 3501
Zero-point energy: 165.1 kcal/mol
Entropy at 298.15 K (vibrations below 60 cm^-1 counted as 60): 474.2 J/(mol K)
Rotational constants (GHz): 1.771, 0.279, 0.265

C(=C/[C@H]1CCSCO1)/[C@@H]1CCNC1, C10H17NOS:

Harmonic vibrations (cm^-1): 8, 27, 38, 74, 122, 153, 248, 265, 288, 305, 336, 391, 427, 449, 545, 555, 567, 596, 670, 691, 738, 767, 793, 848, 855, 884, 903, 950, 971, 998, 1001, 1008, 1013, 1037, 1054, 1069, 1083, 1105, 1119, 1140, 1150, 1176, 1211, 1222, 1237, 1252, 1273, 1291, 1294, 1310, 1313, 1321, 1327, 1335, 1348, 1377, 1392, 1400, 1439, 1452, 1468, 1474, 1482, 1500, 1513, 1531, 1718, 2944, 2967, 2992, 3000, 3034, 3036, 3068, 3085, 3091, 3097, 3101, 3113, 3120, 3129, 3134, 3166, 3539
Zero-point energy: 165.1 kcal/mol
Entropy at 298.15 K (vibrations below 60 cm^-1 counted as 60): 472.7 J/(mol K)
Rotational constants (GHz): 1.811, 0.273, 0.265

C(=C\[C@H]1CCSCO1)/[C@@H]1CCNC1, C10H17NOS:

Harmonic vibrations (cm^-1): 16, 32, 55, 82, 102, 164, 227, 246, 272, 301, 324, 371, 409, 435, 486, 526, 579, 655, 691, 725, 739, 805, 814, 849, 855, 877, 891, 942, 953, 960, 985, 997, 1002, 1027, 1045, 1065, 1089, 1101, 1119, 1134, 1144, 1180, 1204, 1222, 1240, 1271, 1289, 1294, 1311, 1314, 1316, 1321, 1329, 1345, 1350, 1368, 1383, 1395, 1401, 1469, 1469, 1474, 1482, 1494, 1507, 1516, 1727, 2942, 3004, 3032, 3034, 3037, 3040, 3042, 3053, 3096, 3098, 3103, 3112, 3114, 3134, 3142, 3155, 3525
Zero-point energy: 165.0 kcal/mol
Entropy at 298.15 K (vibrations below 60 cm^-1 counted as 60): 475.9 J/(mol K)
Rotational constants (GHz): 2.046, 0.247, 0.241